# Enthalpies of homolysis, calculated (isolated molecules, 298.15 K, ±2 kJ/mol)

## CCC(=O)OCS

{"bond": "C-H", "radicals_formed": "[CH2]CC(=O)OCS + [H] (hydrogen atom)", "enthalpy_of_homolysis_kj_per_mol": 426.3}
{"bond": "C-O", "radicals_formed": "CC[C]=O + [O]CS", "enthalpy_of_homolysis_kj_per_mol": 416.3}
{"bond": "C-H", "radicals_formed": "CCC(=O)O[CH]S + [H] (hydrogen atom)", "enthalpy_of_homolysis_kj_per_mol": 405.0}
{"bond": "C-C", "radicals_formed": "[CH2]C (ethyl radical) + O=[C]OCS", "enthalpy_of_homolysis_kj_per_mol": 395.2}
{"bond": "C-H", "radicals_formed": "C[CH]C(=O)OCS + [H] (hydrogen atom)", "enthalpy_of_homolysis_kj_per_mol": 391.0}
{"bond": "S-H", "radicals_formed": "CCC(=O)OC[S] + [H] (hydrogen atom)", "enthalpy_of_homolysis_kj_per_mol": 367.5}
{"bond": "C-C", "radicals_formed": "[CH3] (methyl radical) + [CH2]C(=O)OCS", "enthalpy_of_homolysis_kj_per_mol": 362.5}
{"bond": "C-O", "radicals_formed": "CCC([O])=O + [CH2]S", "enthalpy_of_homolysis_kj_per_mol": 348.4}
{"bond": "C-S", "radicals_formed": "[CH2]OC(=O)CC + [SH] (sulfanyl radical)", "enthalpy_of_homolysis_kj_per_mol": 311.8}

## CCC(=O)OCS(C)(=O)=O

{"bond": "C-H", "radicals_formed": "[CH2]S(=O)(=O)COC(=O)CC + [H] (hydrogen atom)", "enthalpy_of_homolysis_kj_per_mol": 436.7}
{"bond": "C-H", "radicals_formed": "[CH2]CC(=O)OCS(C)(=O)=O + [H] (hydrogen atom)", "enthalpy_of_homolysis_kj_per_mol": 427.2}
{"bond": "C-O", "radicals_formed": "CC[C]=O + CS(=O)(=O)C[O]", "enthalpy_of_homolysis_kj_per_mol": 418.1}
{"bond": "C-H", "radicals_formed": "CCC(=O)O[CH]S(C)(=O)=O + [H] (hydrogen atom)", "enthalpy_of_homolysis_kj_per_mol": 413.9}
{"bond": "C-C", "radicals_formed": "[CH2]C (ethyl radical) + CS(=O)(=O)CO[C]=O", "enthalpy_of_homolysis_kj_per_mol": 398.8}
{"bond": "C-H", "radicals_formed": "C[CH]C(=O)OCS(C)(=O)=O + [H] (hydrogen atom)", "enthalpy_of_homolysis_kj_per_mol": 390.7}
{"bond": "C-O", "radicals_formed": "CCC([O])=O + [CH2]S(C)(=O)=O", "enthalpy_of_homolysis_kj_per_mol": 367.0}
{"bond": "C-C", "radicals_formed": "[CH3] (methyl radical) + [CH2]C(=O)OCS(C)(=O)=O", "enthalpy_of_homolysis_kj_per_mol": 363.5}
{"bond": "C-S", "radicals_formed": "CCC(=O)OC[S](=O)=O + [CH3] (methyl radical)", "enthalpy_of_homolysis_kj_per_mol": 299.2}
{"bond": "C-S", "radicals_formed": "[CH2]OC(=O)CC + C[S](=O)=O", "enthalpy_of_homolysis_kj_per_mol": 280.7}